A relaxed molecule, calculated positions (Å). Atoms in no particular order

atom x y z
H1 1.655 1.024 -0.052
O2 -0.119 1.593 0.885
C3 -0.834 0.657 0.610
H4 1.388 -1.737 -0.443
C5 1.112 -0.810 0.055
C6 -0.384 -0.577 -0.129
H7 -2.342 1.460 1.357
S8 -0.843 -0.416 -1.882
H9 1.319 -0.912 1.125
O10 1.897 0.212 -0.513
H11 0.229 0.323 -2.192
O12 -2.132 0.616 0.936
H13 -0.946 -1.432 0.244

Bonds of each atom but hydrogen, with their lengths:
O2: C3 1.210
C3: O2 1.210, C6 1.507, O12 1.339
C5: H4 1.088, C6 1.525, H9 1.095, O10 1.408
C6: C3 1.507, C5 1.525, S8 1.819, H13 1.089
S8: C6 1.819, H11 1.338
O10: H1 0.965, C5 1.408
O12: C3 1.339, H7 0.966

Double bond: O2=C3

SMILES: O=C(O)[C@@H](S)CO

Atoms in the order of the SMILES: O2, C3, O12, C6, S8, C5, O10